Computed bond dissociation enthalpies (gas phase, 298.15 K, some bonds left out, from a machine-learned potential, ±2 kJ/mol):

[N-]=[N+]=NCCCl:

bond,radicals formed,bond dissociation enthalpy (kJ/mol)
C-N,[N]=[N+]=[N-] + [CH2]CCl,297.5
C-C,[CH2]N=[N+]=[N-] + [CH2]Cl,333.3
C-Cl,[CH2]CN=[N+]=[N-] + [Cl],354.9
C-H,[N-]=[N+]=N[CH]CCl + [H],376.6
C-H,[N-]=[N+]=NC[CH]Cl + [H],409.7

CCNC(=O)NCS:

bond,radicals formed,bond dissociation enthalpy (kJ/mol)
C-C,[CH3] + [CH2]NC(=O)NCS,351.8
C-N,[CH2]C + [NH]C(=O)NCS,382.7
C-N,CC[NH] + O=[C]NCS,401.3
C-N,CCN[C]=O + [NH]CS,396.0
C-N,CCNC([NH])=O + [CH2]S,358.5
C-S,[CH2]NC(=O)NCC + [SH],292.8
C-H,[CH2]CNC(=O)NCS + [H],428.0
C-H,C[CH]NC(=O)NCS + [H],398.9
N-H,CC[N]C(=O)NCS + [H],431.2
N-H,CCNC(=O)[N]CS + [H],424.3
C-H,CCNC(=O)N[CH]S + [H],388.6
S-H,CCNC(=O)NC[S] + [H],370.6

CC(=O)NCOc1cccc(C(N)=O)c1:

bond,radicals formed,bond dissociation enthalpy (kJ/mol)
C-C,[CH3] + NC(=O)c1cccc(OCN[C]=O)c1,378.7
C-N,C[C]=O + [NH]COc1cccc(C(N)=O)c1,418.5
C-N,CC([NH])=O + [CH2]Oc1cccc(C(N)=O)c1,417.4
C-O,[CH2]NC(C)=O + NC(=O)c1cccc([O])c1,281.3
C-O,CC(=O)NC[O] + NC(=O)c1c[c]ccc1,441.1
C-C,CC(=O)NCOc1c[c]ccc1 + N[C]=O,433.3
C-N,CC(=O)NCOc1cccc([C]=O)c1 + [NH2],423.5
C-H,[CH2]C(=O)NCOc1cccc(C(N)=O)c1 + [H],413.0
N-H,CC(=O)[N]COc1cccc(C(N)=O)c1 + [H],463.6
C-H,CC(=O)N[CH]Oc1cccc(C(N)=O)c1 + [H],413.4
C-H,CC(=O)NCOc1[c]ccc(C(N)=O)c1 + [H],479.8
C-H,CC(=O)NCOc1c[c]cc(C(N)=O)c1 + [H],471.5
C-H,CC(=O)NCOc1cc[c]c(C(N)=O)c1 + [H],484.9
N-H,CC(=O)NCOc1cccc(C([NH])=O)c1 + [H],477.0
C-H,CC(=O)NCOc1[c]c(C(N)=O)ccc1 + [H],462.0

CC(=O)NC1(SCc2ncns2)CCO1:

bond,radicals formed,bond dissociation enthalpy (kJ/mol)
C-C,[CH3] + O=[C]NC1(SCc2ncns2)CCO1,370.2
C-N,C[C]=O + [NH]C1(SCc2ncns2)CCO1,401.3
C-N,CC([NH])=O + c1nsc(CS[C]2CCO2)n1,391.4
C-S,CC(=O)N[C]1CCO1 + [S]Cc1ncns1,317.2
C-S,CC(=O)NC1([S])CCO1 + [CH2]c1ncns1,281.2
C-C,[CH2]SC1(NC(C)=O)CCO1 + [c]1ncns1,424.1
C-H,[CH2]C(=O)NC1(SCc2ncns2)CCO1 + [H],411.2
N-H,CC(=O)[N]C1(SCc2ncns2)CCO1 + [H],451.4
C-H,CC(=O)NC1(S[CH]c2ncns2)CCO1 + [H],370.5
C-H,CC(=O)NC1(SCc2n[c]ns2)CCO1 + [H],476.1
C-H,CC(=O)NC1(SCc2ncns2)[CH]CO1 + [H],429.5
C-H,CC(=O)NC1(SCc2ncns2)C[CH]O1 + [H],412.1

O=C(O)CCC(O)CF:

bond,radicals formed,bond dissociation enthalpy (kJ/mol)
C-O,O=[C]CCC(O)CF + [OH],459.5
C-C,O=[C]O + [CH2]CC(O)CF,393.8
C-C,[CH2]C(=O)O + [CH2]C(O)CF,367.5
C-C,[CH2]CC(=O)O + O[CH]CF,367.8
C-O,O=C(O)CC[CH]CF + [OH],409.3
C-C,O=C(O)CC[CH]O + [CH2]F,365.4
C-F,[CH2]C(O)CCC(=O)O + [F],477.0
O-H,[O]C(=O)CCC(O)CF + [H],460.9
C-H,O=C(O)[CH]CC(O)CF + [H],394.3
C-H,O=C(O)C[CH]C(O)CF + [H],420.0
C-H,O=C(O)CC[C](O)CF + [H],390.9
O-H,[O]C(CF)CCC(=O)O + [H],451.4
C-H,O=C(O)CCC(O)[CH]F + [H],423.7

C=CCc1cccc(C(C)(C)C)c1:

bond,radicals formed,bond dissociation enthalpy (kJ/mol)
C-C,[CH]=C + [CH2]c1cccc(C(C)(C)C)c1,369.5
C-C,[CH2]C=C + CC(C)(C)c1c[c]ccc1,368.3
C-C,C=CCc1c[c]ccc1 + C[C](C)C,411.1
C-C,C=CCc1cccc([C](C)C)c1 + [CH3],318.3
C-H,[CH]=CCc1cccc(C(C)(C)C)c1 + [H],465.8
C-H,C=[C]Cc1cccc(C(C)(C)C)c1 + [H],450.5
C-H,C=C[CH]c1cccc(C(C)(C)C)c1 + [H],328.1
C-H,C=CCc1[c]ccc(C(C)(C)C)c1 + [H],472.9
C-H,C=CCc1c[c]cc(C(C)(C)C)c1 + [H],469.5
C-H,C=CCc1cc[c]c(C(C)(C)C)c1 + [H],466.5
C-H,[CH2]C(C)(C)c1cccc(CC=C)c1 + [H],428.8
C-H,C=CCc1[c]c(C(C)(C)C)ccc1 + [H],465.8

BrC=CC1CCC1:

bond,radicals formed,bond dissociation enthalpy (kJ/mol)
C-Br,[Br] + [CH]=CC1CCC1,338.7
C-C,[CH]=CBr + [CH]1CCC1,425.6
C-H,Br[C]=CC1CCC1 + [H],454.3
C-H,BrC=[C]C1CCC1 + [H],442.4
C-H,BrC=C[C]1CCC1 + [H],353.0
C-H,BrC=CC1[CH]CC1 + [H],421.7
C-H,BrC=CC1C[CH]C1 + [H],420.1

CC(=O)NC1CCCCC2CCOC21:

bond,radicals formed,bond dissociation enthalpy (kJ/mol)
C-C,[CH3] + O=[C]NC1CCCCC2CCOC21,372.0
C-N,C[C]=O + [NH]C1CCCCC2CCOC12,408.9
C-N,CC([NH])=O + [CH]1CCCCC2CCOC12,401.4
C-H,[CH2]C(=O)NC1CCCCC2CCOC21 + [H],412.8
N-H,CC(=O)[N]C1CCCCC2CCOC21 + [H],448.8
C-H,CC(=O)N[C]1CCCCC2CCOC12 + [H],387.2
C-H,CC(=O)NC1[CH]CCCC2CCOC21 + [H],411.6
C-H,CC(=O)NC1C[CH]CCC2CCOC21 + [H],412.3
C-H,CC(=O)NC1CC[CH]CC2CCOC21 + [H],410.3
C-H,CC(=O)NC1CCC[CH]C2CCOC21 + [H],407.6
C-H,CC(=O)NC1CCCC[C]2CCOC21 + [H],392.3
C-H,CC(=O)NC1CCCCC2C[CH]OC21 + [H],398.6
C-H,CC(=O)NC1CCCCC2CCO[C]21 + [H],385.0